**Conformers of CC(=O)O/C=N\OC(=O)CC(F)F, computed (isolated molecules, atoms numbered as in the SMILES, hydrogens last, ±0.1 kcal/mol)**

conformer  shape                                                                                        relative energy (kcal/mol)
1          C1-C2-O4-C5 180°; C2-O4-C5-N6 179°; C5-N6-O7-C8 -173°; N6-O7-C8-O9 4°; O7-C8-C10-C11 -147°   0.00
2          C1-C2-O4-C5 -179°; C2-O4-C5-N6 180°; C5-N6-O7-C8 -170°; N6-O7-C8-O9 6°; O7-C8-C10-C11 -144°  0.01
3          C1-C2-O4-C5 178°; C2-O4-C5-N6 178°; C5-N6-O7-C8 178°; N6-O7-C8-O9 -2°; O7-C8-C10-C11 151°    0.02
4          C1-C2-O4-C5 179°; C2-O4-C5-N6 180°; C5-N6-O7-C8 178°; N6-O7-C8-O9 177°; O7-C8-C10-C11 -172°  0.18